## Computed proton affinities of COC(=O)N(CC#N)C(=O)O (isolated molecules, 298.15 K, ±2 kJ/mol)

ion formed	atom	proton affinity (kJ/mol)
COC(=[OH+])N(CC#N)C(=O)O	O	824.6
COC(=O)N(CC#N)C(O)=[OH+]	O	821.0
COC(=O)N(CC#[NH+])C(=O)O	N	773.0